Reaction enthalpies from bond strengths (calculated, gas phase, 298.15 K, bond dissociation enthalpies in kcal/mol, from a machine-learned potential, ±0.5 kcal/mol)

NCN(C=O)CC(N)=O + OO → NC(=O)O + NCN(C=O)CO: ΔH -68.2 kcal/mol
  broken: C-C in NCN(C=O)CC(N)=O 83.1, O-O in OO 50.1
  formed: C-O in NC(=O)O 109.2, C-O in NCN(C=O)CO 92.2